Acidities (computed, gas phase, 298.15 K, machine-learned potential, ±0.5 kcal/mol)

**C=CCN(C)C(=O)CC1CC1**

ion formed: atom | deprotonation enthalpy (kcal/mol)
C=CCN(C)C(=O)[CH-]C1CC1: C | 372.8

**C=CCN(C)C(=O)CC=O**

C=CCN(C)C(=O)[CH-]C=O: C | 343.4

**C=CCN(C)C(=O)CCC**

C=CCN(C)C(=O)[CH-]CC: C | 373.2